**Reaction enthalpies from bond strengths (computed, gas phase, 298.15 K, bond dissociation enthalpies in kJ/mol, from a machine-learned potential, ±2 kJ/mol)**

CN(C)C(C)(O)O + chlorine (ClCl) -> CN(CCl)C(C)(O)O + hydrogen chloride (Cl)
Broken: C-H in CN(C)C(C)(O)O 388.4, Cl-Cl in chlorine (ClCl) 242.0
Formed: C-Cl in CN(CCl)C(C)(O)O 345.0, H-Cl in hydrogen chloride (Cl) 431.1
ΔH = 630.4 - 776.1 = -145.7 kJ/mol